**Isomers (computed, isolated molecules, 298.15 K, from a machine-learned potential, ±0.9 kJ/mol)**

**C11H12O2**

isomer,relative enthalpy (kJ/mol)
O/C(=C\Oc1ccccc1)C1CC1,0.0
O/C(=C/Oc1ccccc1)C1CC1,20.4

**C6H13NO3Si**

isomer,relative enthalpy (kJ/mol)
C[Si](C)(C)/C=C/[C@H](O)[N+](=O)[O-],0.0
C[Si](C)(C)/C=C\[C@H](O)[N+](=O)[O-],11.7

**C8H13NO2S**

isomer,relative enthalpy (kJ/mol)
C[S@](=O)C[C@@](O)(C#N)C1CCC1,0.0
C[S@](=O)C[C@](O)(C#N)C1CCC1,1.3